Calculated conformers (isolated molecules, atoms numbered as in the SMILES, hydrogens last, from a machine-learned potential, ±0.4 kJ/mol):

C1C[C@@H]2CS[C@@H]2C1

conformer  shape                    relative energy (kJ/mol)
1          differs in other angles  0.00
2          differs in other angles  9.17

C1C[C@@H]2CS[C@@H]3CC[C@@H]3[C@@H]2N1

conformer  shape                    relative energy (kJ/mol)
1          differs in other angles  0.00
2          differs in other angles  0.30
3          differs in other angles  6.13
4          differs in other angles  10.55

C1C[C@@H]2CS[C@@H]3CC[C@H]3[C@@H]2N1

conformer  shape                                                                            relative energy (kJ/mol)
1          differs in other angles                                                          0.00
2          C2 on C3 axial; C7 on C6 equatorial; C8 on C9 equatorial; N11 on C10 equatorial  2.89

C1C[C@@H]2CS[C@@H]3OCO[C@@H]3C[C@@H]2C1

conformer  shape                    relative energy (kJ/mol)
1          differs in other angles  0.00
2          differs in other angles  6.15
3          differs in other angles  9.38
4          differs in other angles  17.05

C1C[C@@H]2CS[C@H]3OCO[C@@H]3C[C@@H]2C1

conformer  shape                    relative energy (kJ/mol)
1          differs in other angles  0.00
2          differs in other angles  6.93
3          differs in other angles  7.83
4          differs in other angles  14.10

C1C[C@@H]2CSC[C@@]23CNCC[C@H]3CN1

conformer  shape                                                       relative energy (kJ/mol)
1          C6 on C7 axial; C3 on C7 equatorial; C13 on C12 axial       0.00
2          C6 on C7 axial; C3 on C7 equatorial; C13 on C12 axial       4.58
3          C6 on C7 equatorial; C3 on C7 axial; C13 on C12 equatorial  6.56
4          differs in other angles                                     13.49
5          differs in other angles                                     16.86